**Calculated bond lengths and angles (isolated molecules, atoms numbered as in the SMILES, hydrogens last)**

**COC(=O)c1cccc(N(C)N)c1[Si](C)(C)C**

{"bond": "C1-O2", "length_angstrom": 1.431}
{"bond": "O2-C3", "length_angstrom": 1.343}
{"bond": "C3=O4", "length_angstrom": 1.207}
{"bond": "C3-C5", "length_angstrom": 1.489}
{"bond": "C5:C6", "length_angstrom": 1.397}
{"bond": "C6:C7", "length_angstrom": 1.382}
{"bond": "C7:C8", "length_angstrom": 1.389}
{"bond": "C8:C9", "length_angstrom": 1.398}
{"bond": "C9-N10", "length_angstrom": 1.413}
{"bond": "N10-C11", "length_angstrom": 1.448}
{"bond": "N10-N12", "length_angstrom": 1.419}
{"bond": "C9:C13", "length_angstrom": 1.415}
{"bond": "C13-Si14", "length_angstrom": 1.911}
{"bond": "Si14-C15", "length_angstrom": 1.878}
{"bond": "Si14-C16", "length_angstrom": 1.863}
{"bond": "Si14-C17", "length_angstrom": 1.884}
{"bond": "C13:C5", "length_angstrom": 1.406}
{"bond": "C1-H18", "length_angstrom": 1.084}
{"bond": "C1-H19", "length_angstrom": 1.087}
{"bond": "C1-H20", "length_angstrom": 1.087}
{"bond": "C6-H21", "length_angstrom": 1.079}
{"bond": "C7-H22", "length_angstrom": 1.081}
{"bond": "C8-H23", "length_angstrom": 1.079}
{"bond": "C11-H24", "length_angstrom": 1.088}
{"bond": "C11-H25", "length_angstrom": 1.088}
{"bond": "C11-H26", "length_angstrom": 1.099}
{"bond": "N12-H27", "length_angstrom": 1.020}
{"bond": "N12-H28", "length_angstrom": 1.012}
{"bond": "C15-H29", "length_angstrom": 1.086}
{"bond": "C15-H30", "length_angstrom": 1.093}
{"bond": "C15-H31", "length_angstrom": 1.091}
{"bond": "C16-H32", "length_angstrom": 1.088}
{"bond": "C16-H33", "length_angstrom": 1.092}
{"bond": "C16-H34", "length_angstrom": 1.089}
{"bond": "C17-H35", "length_angstrom": 1.092}
{"bond": "C17-H36", "length_angstrom": 1.088}
{"bond": "C17-H37", "length_angstrom": 1.092}

{"angle": "C1-O2-C3", "value_degrees": 114.3}
{"angle": "O2-C3-O4", "value_degrees": 123.0}
{"angle": "O2-C3-C5", "value_degrees": 112.5}
{"angle": "O4-C3-C5", "value_degrees": 124.5}
{"angle": "C3-C5-C6", "value_degrees": 116.8}
{"angle": "C3-C5-C13", "value_degrees": 120.1}
{"angle": "C6-C5-C13", "value_degrees": 122.9}
{"angle": "C5-C6-C7", "value_degrees": 119.3}
{"angle": "C6-C7-C8", "value_degrees": 119.7}
{"angle": "C7-C8-C9", "value_degrees": 120.8}
{"angle": "C8-C9-N10", "value_degrees": 119.8}
{"angle": "C8-C9-C13", "value_degrees": 121.0}
{"angle": "N10-C9-C13", "value_degrees": 119.2}
{"angle": "C9-N10-C11", "value_degrees": 117.8}

**O=C(Cc1csnc1C(F)(F)F)c1ccc2nnccc2n1**

{"bond": "O1=C2", "length_angstrom": 1.212}
{"bond": "C2-C3", "length_angstrom": 1.512}
{"bond": "C3-C4", "length_angstrom": 1.506}
{"bond": "C4:C5", "length_angstrom": 1.373}
{"bond": "C5:S6", "length_angstrom": 1.695}
{"bond": "S6:N7", "length_angstrom": 1.635}
{"bond": "N7:C8", "length_angstrom": 1.316}
{"bond": "C8-C9", "length_angstrom": 1.505}
{"bond": "C9-F10", "length_angstrom": 1.322}
{"bond": "C9-F11", "length_angstrom": 1.341}
{"bond": "C9-F12", "length_angstrom": 1.341}
{"bond": "C2-C13", "length_angstrom": 1.505}
{"bond": "C13:C14", "length_angstrom": 1.420}
{"bond": "C14:C15", "length_angstrom": 1.365}
{"bond": "C15:C16", "length_angstrom": 1.416}
{"bond": "C16:N17", "length_angstrom": 1.363}
{"bond": "N17:N18", "length_angstrom": 1.300}
{"bond": "N18:C19", "length_angstrom": 1.362}
{"bond": "C19:C20", "length_angstrom": 1.371}
{"bond": "C20:C21", "length_angstrom": 1.402}
{"bond": "C21:N22", "length_angstrom": 1.361}
{"bond": "C8:C4", "length_angstrom": 1.422}
{"bond": "N22:C13", "length_angstrom": 1.313}
{"bond": "C21:C16", "length_angstrom": 1.409}
{"bond": "C3-H23", "length_angstrom": 1.087}
{"bond": "C3-H24", "length_angstrom": 1.088}
{"bond": "C5-H25", "length_angstrom": 1.079}
{"bond": "C14-H26", "length_angstrom": 1.079}
{"bond": "C15-H27", "length_angstrom": 1.081}
{"bond": "C19-H28", "length_angstrom": 1.080}
{"bond": "C20-H29", "length_angstrom": 1.080}

{"angle": "O1-C2-C3", "value_degrees": 122.4}
{"angle": "O1-C2-C13", "value_degrees": 120.3}
{"angle": "C3-C2-C13", "value_degrees": 117.3}
{"angle": "C2-C3-C4", "value_degrees": 109.6}
{"angle": "C3-C4-C5", "value_degrees": 124.8}
{"angle": "C3-C4-C8", "value_degrees": 126.7}
{"angle": "C5-C4-C8", "value_degrees": 108.5}
{"angle": "C4-C5-S6", "value_degrees": 109.7}
{"angle": "C5-S6-N7", "value_degrees": 95.6}
{"angle": "S6-N7-C8", "value_degrees": 108.8}
{"angle": "N7-C8-C9", "value_degrees": 118.4}
{"angle": "N7-C8-C4", "value_degrees": 117.4}
{"angle": "C9-C8-C4", "value_degrees": 124.2}
{"angle": "C8-C9-F10", "value_degrees": 112.4}

**O=CN(C[SiH3])Cc1ccc(Cl)cc1**

{"bond": "O1=C2", "length_angstrom": 1.216}
{"bond": "C2-N3", "length_angstrom": 1.354}
{"bond": "N3-C4", "length_angstrom": 1.458}
{"bond": "C4-Si5", "length_angstrom": 1.896}
{"bond": "N3-C6", "length_angstrom": 1.447}
{"bond": "C6-C7", "length_angstrom": 1.509}
{"bond": "C7:C8", "length_angstrom": 1.390}
{"bond": "C8:C9", "length_angstrom": 1.391}
{"bond": "C9:C10", "length_angstrom": 1.387}
{"bond": "C10-Cl11", "length_angstrom": 1.730}
{"bond": "C10:C12", "length_angstrom": 1.390}
{"bond": "C12:C13", "length_angstrom": 1.387}
{"bond": "C13:C7", "length_angstrom": 1.395}
{"bond": "C2-H14", "length_angstrom": 1.101}
{"bond": "C4-H15", "length_angstrom": 1.092}
{"bond": "C4-H16", "length_angstrom": 1.090}
{"bond": "Si5-H17", "length_angstrom": 1.476}
{"bond": "Si5-H18", "length_angstrom": 1.477}
{"bond": "Si5-H19", "length_angstrom": 1.473}
{"bond": "C6-H20", "length_angstrom": 1.093}
{"bond": "C6-H21", "length_angstrom": 1.091}
{"bond": "C8-H22", "length_angstrom": 1.083}
{"bond": "C9-H23", "length_angstrom": 1.080}
{"bond": "C12-H24", "length_angstrom": 1.080}
{"bond": "C13-H25", "length_angstrom": 1.083}

{"angle": "O1-C2-N3", "value_degrees": 124.6}
{"angle": "C2-N3-C4", "value_degrees": 118.9}
{"angle": "C2-N3-C6", "value_degrees": 121.7}
{"angle": "C4-N3-C6", "value_degrees": 119.3}
{"angle": "N3-C4-Si5", "value_degrees": 115.2}
{"angle": "N3-C6-C7", "value_degrees": 112.6}
{"angle": "C6-C7-C8", "value_degrees": 121.0}
{"angle": "C6-C7-C13", "value_degrees": 120.0}
{"angle": "C8-C7-C13", "value_degrees": 119.0}
{"angle": "C7-C8-C9", "value_degrees": 120.9}
{"angle": "C8-C9-C10", "value_degrees": 119.0}
{"angle": "C9-C10-Cl11", "value_degrees": 119.5}
{"angle": "C9-C10-C12", "value_degrees": 121.1}
{"angle": "Cl11-C10-C12", "value_degrees": 119.4}

**CP(C)c1ccccc1S(C)(=O)=O**

{"bond": "C1-P2", "length_angstrom": 1.837}
{"bond": "P2-C3", "length_angstrom": 1.835}
{"bond": "P2-C4", "length_angstrom": 1.848}
{"bond": "C4:C5", "length_angstrom": 1.398}
{"bond": "C5:C6", "length_angstrom": 1.392}
{"bond": "C6:C7", "length_angstrom": 1.387}
{"bond": "C7:C8", "length_angstrom": 1.389}
{"bond": "C8:C9", "length_angstrom": 1.391}
{"bond": "C9-S10", "length_angstrom": 1.778}
{"bond": "S10-C11", "length_angstrom": 1.764}
{"bond": "S10=O12", "length_angstrom": 1.434}
{"bond": "S10=O13", "length_angstrom": 1.436}
{"bond": "C9:C4", "length_angstrom": 1.408}
{"bond": "C1-H14", "length_angstrom": 1.090}
{"bond": "C1-H15", "length_angstrom": 1.089}
{"bond": "C1-H16", "length_angstrom": 1.090}
{"bond": "C3-H17", "length_angstrom": 1.090}
{"bond": "C3-H18", "length_angstrom": 1.086}
{"bond": "C3-H19", "length_angstrom": 1.090}
{"bond": "C5-H20", "length_angstrom": 1.080}
{"bond": "C6-H21", "length_angstrom": 1.081}
{"bond": "C7-H22", "length_angstrom": 1.080}
{"bond": "C8-H23", "length_angstrom": 1.080}
{"bond": "C11-H24", "length_angstrom": 1.087}
{"bond": "C11-H25", "length_angstrom": 1.088}
{"bond": "C11-H26", "length_angstrom": 1.086}

{"angle": "C1-P2-C3", "value_degrees": 98.6}
{"angle": "C1-P2-C4", "value_degrees": 101.4}
{"angle": "C3-P2-C4", "value_degrees": 100.6}
{"angle": "P2-C4-C5", "value_degrees": 121.4}
{"angle": "P2-C4-C9", "value_degrees": 122.1}
{"angle": "C5-C4-C9", "value_degrees": 116.4}
{"angle": "C4-C5-C6", "value_degrees": 121.9}
{"angle": "C5-C6-C7", "value_degrees": 120.4}
{"angle": "C6-C7-C8", "value_degrees": 119.3}
{"angle": "C7-C8-C9", "value_degrees": 120.0}
{"angle": "C8-C9-S10", "value_degrees": 115.5}
{"angle": "C8-C9-C4", "value_degrees": 122.1}
{"angle": "S10-C9-C4", "value_degrees": 122.4}
{"angle": "C9-S10-C11", "value_degrees": 104.3}